Computed conformers (isolated molecules, atoms numbered as in the SMILES, hydrogens last, ±0.1 kcal/mol):

**FCSCCl**

conformer: shape, relative energy (kcal/mol)
1: F1-C2-S3-C4 69°; C2-S3-C4-Cl5 67°, 0.00
2: F1-C2-S3-C4 83°; C2-S3-C4-Cl5 -75°, 2.08
3: F1-C2-S3-C4 -71°; C2-S3-C4-Cl5 -171°, 3.01
4: F1-C2-S3-C4 179°; C2-S3-C4-Cl5 -179°, 8.09

9
FCSCCl conformer 1, 0.00 kcal/mol
F 1.894 0.542 -0.309
C 0.801 0.208 -1.085
S -0.097 -1.178 -0.413
C -0.751 -0.384 1.050
Cl -1.953 0.893 0.712
H 1.147 -0.083 -2.074
H 0.151 1.079 -1.141
H 0.049 0.074 1.621
H -1.241 -1.151 1.639

9
FCSCCl conformer 2, 2.08 kcal/mol
F -1.115 1.764 0.191
C -1.313 0.401 0.215
S -0.399 -0.458 -1.054
C 1.201 -0.596 -0.269
Cl 2.156 0.909 -0.230
H -2.367 0.206 0.031
H -1.022 0.034 1.198
H 1.091 -0.934 0.757
H 1.767 -1.326 -0.839

9
FCSCCl conformer 3, 3.01 kcal/mol
F -0.462 0.034 2.001
C -0.283 0.963 0.992
S -0.955 0.419 -0.564
C 0.271 -0.857 -0.920
Cl 0.018 -1.439 -2.573
H 0.786 1.150 0.906
H -0.807 1.876 1.265
H 0.158 -1.701 -0.250
H 1.274 -0.444 -0.857

9
FCSCCl conformer 4, 8.09 kcal/mol
F 1.682 2.036 -0.145
C 0.929 0.976 0.287
S -0.079 0.414 -1.111
C -0.868 -0.934 -0.210
Cl -1.968 -1.782 -1.306
H 0.295 1.312 1.107
H 1.599 0.184 0.617
H -1.458 -0.556 0.620
H -0.132 -1.652 0.140

**CP(C)/C=C/CC(=O)O**

1: C1-P2-C4-C5 -127°; C4-C5-C6-C7 -127°; C5-C6-C7-O8 -10°; C6-C7-O9-H20 179°, 0.00
2: C1-P2-C4-C5 131°; C4-C5-C6-C7 -117°; C5-C6-C7-O8 117°; C6-C7-O9-H20 179°, 0.15
3: C1-P2-C4-C5 -130°; C4-C5-C6-C7 5°; C5-C6-C7-O8 -88°; C6-C7-O9-H20 -178°, 0.83

**CP(C)/C=C\CC(=O)O**

1: C1-P2-C4-C5 -133°; C4-C5-C6-C7 133°; C5-C6-C7-O8 8°; C6-C7-O9-H20 -179°, 0.00
2: C1-P2-C4-C5 149°; C4-C5-C6-C7 87°; C5-C6-C7-O8 -26°; C6-C7-O9-H20 176°, 0.11
3: C1-P2-C4-C5 95°; C4-C5-C6-C7 -101°; C5-C6-C7-O8 96°; C6-C7-O9-H20 177°, 0.17

**N#Cc1nc(OC(=O)[C@H]2C[C@H]3CCCNCC[C@H]32)oc1N**

1: N4-C5-O6-C7 98°; C5-O6-C7-O8 8°; O6-C7-C9-C10 -25°; O19-C20-N21-H38 169°, 0.00
2: N4-C5-O6-C7 102°; C5-O6-C7-O8 0°; O6-C7-C9-C10 174°; O19-C20-N21-H38 37°, 0.12
3: N4-C5-O6-C7 -104°; C5-O6-C7-O8 1°; O6-C7-C9-C10 -25°; O19-C20-N21-H38 -40°, 0.60
4: N4-C5-O6-C7 -106°; C5-O6-C7-O8 2°; O6-C7-C9-C10 -25°; O19-C20-N21-H38 -38°, 1.29
5: N4-C5-O6-C7 83°; C5-O6-C7-O8 -179°; O6-C7-C9-C10 166°; O19-C20-N21-H38 -168°, 2.38